Calculated positions (Å) and forces (eV/Å, ±0.009), a distorted molecule. Atoms in the order of the SMILES, hydrogens last

## C=CO[C@@H](/C=C\NC(C)=O)B(O)O

Energy above the relaxed shape: 1.397 eV

25
positions, forces
C 0.347 0.641 -3.346 -0.735 -1.256 -0.765
C 0.854 0.835 -2.147 -1.705 -1.127 1.311
O 0.384 0.255 -0.991 1.181 0.566 0.761
C -0.577 -0.799 -1.023 -0.756 1.254 -0.725
C -0.638 -1.570 0.261 -1.613 0.015 -1.434
C -0.138 -1.341 1.458 -0.860 0.073 -2.104
N 0.660 -0.312 1.757 1.754 2.411 -1.908
C 1.188 -0.155 2.944 1.506 2.561 3.995
C 2.206 1.080 3.214 -4.120 -0.835 -5.635
O 0.813 -0.748 3.938 0.140 -0.834 0.006
B -2.026 -0.117 -1.481 1.855 -3.691 0.773
O -2.361 1.068 -1.123 -2.188 2.483 -0.026
O -2.927 -0.934 -2.019 -1.495 -0.725 -0.904
H 0.783 1.187 -4.150 0.026 0.128 -0.511
H -0.412 -0.154 -3.552 0.763 1.005 0.124
H 1.591 1.532 -1.886 0.956 0.860 0.029
H -0.261 -1.486 -1.770 0.220 -0.793 -0.914
H -1.404 -2.338 0.146 0.429 -0.161 0.302
H -0.413 -1.938 2.236 -0.434 -1.454 2.061
H 0.947 0.379 1.058 -0.353 -0.927 0.054
H 2.884 0.759 3.841 3.399 -1.389 3.285
H 2.626 1.421 2.256 0.261 -0.172 0.331
H 1.603 1.873 3.545 -0.670 0.910 0.909
H -1.656 1.565 -0.803 1.681 1.361 0.917
H -3.808 -0.529 -2.129 0.758 -0.265 0.064